## Reaction enthalpies from bond strengths, calculated (gas phase, 298.15 K, bond dissociation enthalpies in kcal/mol, ±0.5 kcal/mol)

C#Cc1nc(C=O)cs1 + OO → O + C#Cc1nc(C(=O)O)cs1
Broken: H-C in C#Cc1nc(C=O)cs1 92.7, O-O in OO 50.1
Formed: H-O in O 118.6, C-O in C#Cc1nc(C(=O)O)cs1 110.9
ΔH = 142.8 - 229.5 = -86.7 kcal/mol

CCNC(=O)CC#N + N → N#CCC(N)=O + CCN
Broken: C-N in CCNC(=O)CC#N 101.2, N-H in N 107.2
Formed: C-N in N#CCC(N)=O 102.6, N-H in CCN 99.5
ΔH = 208.4 - 202.1 = 6.3 kcal/mol

C#Cc1csc(C)n1 + OO → O + C#Cc1csc(CO)n1
Broken: H-C in C#Cc1csc(C)n1 89.4, O-O in OO 50.1
Formed: H-O in O 118.6, C-O in C#Cc1csc(CO)n1 81.0
ΔH = 139.5 - 199.6 = -60.1 kcal/mol

C#CC(C=C)OC(C)=N + CCl → COC(C)=N + C#CC(Cl)C=C
Broken: O-C in C#CC(C=C)OC(C)=N 55.6, C-Cl in CCl 83.6
Formed: O-C in COC(C)=N 78.3, C-Cl in C#CC(Cl)C=C 59.4
ΔH = 139.2 - 137.7 = 1.5 kcal/mol